Isomers (calculated, gas phase, 298.15 K):

**C12H14O2 (±0.6 kcal/mol)**

isomer                         enthalpy above the lowest of these (kcal/mol)
C=C(C)CC(=O)[C@@H](O)c1ccccc1  0.0
C=C[C@@H](O)C(=O)CCc1ccccc1    2.9
O=C(Cc1ccccc1)[C@@H](O)C1CC1   8.8
C#CCC(O)(O)Cc1ccc(C)cc1        17.2
C#CCCC(O)(O)c1ccc(C)cc1        18.1
CC#CC(O)(O)Cc1ccc(C)cc1        18.2
CC#CC(O)(O)CCc1ccccc1          21.1
CC#C[C@@H](O)Cc1ccc(OC)cc1     36.0

**C8H10 (±0.4 kcal/mol)**

isomer               enthalpy above the lowest of these (kcal/mol)
CC#CC1=CCCC1         0.0
C#CC1=CCC[C@@H]1C    2.2
CC#C[C@@H]1C=CCC1    4.7
C#CC[C@@H]1C=CCC1    7.5
CC#CC1=C[C@@H](C)C1  22.1
C#CC[C@@H]1C=C(C)C1  27.1

**C12H15NO3 (±0.7 kcal/mol)**

isomer                                  enthalpy above the lowest of these (kcal/mol)
COc1ccc([C@@](O)(CCC#N)OC)cc1           0.0
COC[C@@](O)(Cc1ccc(C#N)cc1)OC           2.9
COC[C@@](O)(C#N)Cc1ccc(OC)cc1           10.9
O=[N+]([O-])c1ccc(C[C@@H](O)C2CCC2)cc1  57.9

**C7H14N2O2 (±0.5 kcal/mol)**

isomer                       enthalpy above the lowest of these (kcal/mol)
CCCNC(=O)CNC(C)=O            0.0
CCCN(C)C(=O)CC(N)=O          3.3
CCN(C)C(=O)CNC(C)=O          7.0
NCC1(C(N)=O)CCOCC1           16.7
NC1CCN(C(=O)CO)CC1           17.8
CCC/C(=N\CC(N)=O)OC          20.4
CC(=O)CNC(=O)CN(C)C          24.5
C=CC[C@@H](N)C(=O)NCCO       30.6
CN(C)C[C@@H](O)[C@H](O)CC#N  39.8
CN(C)CC(=O)/N=C\CCO          47.7
COC(CN)(CCC#N)OC             48.4
CC(C)(C)C/C=N/C[N+](=O)[O-]  93.6

**C6H10O3 (±0.4 kcal/mol)**

isomer               enthalpy above the lowest of these (kcal/mol)
CCCC(=O)OC(C)=O      0.0
CCC(=O)OCC(C)=O      7.6
CCOC(=O)CC(C)=O      7.7
CCC(=O)CC(=O)OC      10.3
CC(C)OC(=O)CC=O      11.2
CCCOC(=O)CC=O        15.1
C=COC(=O)CCCO        25.6
O=C(CC1CC1)OCO       26.8
COCC(=O)CC(C)=O      30.4
C=CCC(=O)OCOC        34.1
C=COC(=O)CCOC        36.2
COCC(=O)C[C@@H]1CO1  60.5

**C6H12N2O3 (±0.2 kcal/mol)**

isomer                     enthalpy above the lowest of these (kcal/mol)
CCC/N=C(\C[N+](=O)[O-])OC  0.0
CCC/N=C(/C[N+](=O)[O-])OC  3.9

**C18H20N2O4 (±0.3 kcal/mol)**

isomer                                               enthalpy above the lowest of these (kcal/mol)
CO[C@@H]1CC[C@@H](C(=O)Oc2cc3ocnc3cc2C)CC[C@H]1C#N   0.0
CO[C@@H]1CC[C@H](C(=O)Oc2cc3ocnc3cc2C)CC[C@H]1C#N    0.8
CO[C@@H]1CC[C@H](C(=O)Oc2cc3ocnc3cc2C)CC[C@@H]1C#N   1.3
CO[C@@H]1CC[C@@H](C(=O)Oc2cc3ocnc3cc2C)CC[C@@H]1C#N  1.3

**C11H20O (±0.2 kcal/mol)**

isomer                           enthalpy above the lowest of these (kcal/mol)
COC/C=C/[C@@H]1C[C@H]1C(C)(C)C   0.0
COC/C=C\[C@@H]1C[C@H]1C(C)(C)C   0.6
COC/C=C/[C@@H]1C[C@@H]1C(C)(C)C  2.8
COC/C=C\[C@@H]1C[C@@H]1C(C)(C)C  3.9